Calculated electron affinities of radicals (gas phase, 298.15 K, from a machine-learned potential, ±0.6 kcal/mol):

radical: anion; electron affinity (kcal/mol)
CN(C)c1ccc2ccc(C[O])cc2n1: CN(C)c1ccc2ccc(C[O-])cc2n1; 50.5
[C]#CCCC=C=CC: [C-]#CCCC=C=CC; 69.1
[CH2]S(=O)(=O)C1CC([N+](=O)[O-])C(=O)O1: [CH2-]S(=O)(=O)C1CC([N+](=O)[O-])C(=O)O1; 73.2
CS(=O)(=O)[C]1CC([N+](=O)[O-])C(=O)O1: CS(=O)(=O)[C-]1CC([N+](=O)[O-])C(=O)O1; 66.4
[CH2]S(=O)(=O)OCCc1ccc(F)cc1: [CH2-]S(=O)(=O)OCCc1ccc(F)cc1; 59.4
[C]#CCCO[SiH3]: [C-]#CCCO[SiH3]; 70.7
[O]Nc1ccco1: [O-]Nc1ccco1; 22.8
O[N]c1ccco1: O[N-]c1ccco1; 26.4
C=CC1=C[N]c2cc(C(=O)O)ccc21: C=Cc1c[n-]c2cc(C(=O)O)ccc12; 65.5
C=Cc1c[nH]c2cc(C([O])=O)ccc12: C=Cc1c[nH]c2cc(C(=O)[O-])ccc12; 82.4
CSC1=NC(F)=C[N]1: CSc1nc(F)c[n-]1; 57.3